Calculated electron affinities of radicals (isolated molecules, 298.15 K, ±0.02 eV):

radical	anion	electron affinity (eV)
O=C([N]CS)NCC(F)(F)F	O=C([N-]CS)NCC(F)(F)F	3.103
O=C(NC[S])NCC(F)(F)F	O=C(NC[S-])NCC(F)(F)F	2.981
O=C([N]CC(F)(F)F)NCS	O=C([N-]CC(F)(F)F)NCS	3.252